Binding of pairs of molecules (calculated, isolated molecules, best geometry found, against the relaxed molecules far apart, ±0.1 kcal/mol)

pair	energy gained on contact (kcal/mol)	closest contact
C with NC=O	1.5	H···H 2.36 Å
C#CCC(=O)S with CCl	3.2	O···H 2.33 Å
C/C=C(/C)CC with CNC	3.3	H···H 2.49 Å
C=CC1=CCC1 with CC(N)=O	4.7	C···H 2.42 Å
O=C/C=C/O with c1ccccc1	5.0	H···C 2.42 Å
CC(=O)S with CSC	5.1	O···H 2.56 Å
NC1C=CC=C1 with Nc1ccccc1	5.6	H···N 2.37 Å
[SiH3]C=S with CSC	6.4	H···H 2.68 Å
CC(=O)CCBr with CC(C)=O	7.1	H···H 2.55 Å
CC(C)(O)O with CO	8.8	O···H 1.98 Å
CC(=O)O with C=CC=O	9.6	H···O 1.80 Å
CC/C=N/O with CNC	10.5	H···N 1.80 Å

11
C and NC=O, energy gained on contact 1.5 kcal/mol
C 2.0121 -0.3044 -0.2099
H 2.1421 0.5153 0.4930
H 2.9274 -0.4270 -0.7813
H 1.8112 -1.2252 0.3334
H 1.1898 -0.0840 -0.8857
N -1.3942 0.1296 0.7965
C -1.9485 0.3922 -0.4105
O -1.3298 0.4818 -1.4476
H -0.4054 -0.0354 0.8575
H -1.9660 0.0323 1.6123
H -3.0388 0.5248 -0.3578

15
C#CCC(=O)S and CCl, energy gained on contact 3.2 kcal/mol
C -3.5809 0.7873 0.6635
C -2.8774 0.1364 -0.0640
C -2.0278 -0.6509 -0.9441
C -0.5457 -0.5371 -0.6090
O -0.1015 0.1031 0.3042
S 0.4575 -1.4772 -1.7398
H -4.1986 1.3612 1.3081
H -2.1602 -0.3451 -1.9837
H -2.2969 -1.7077 -0.8954
H 1.6089 -1.1763 -1.1203
C 3.0865 0.8267 1.0933
Cl 3.7231 -0.5922 0.2165
H 3.3990 0.7442 2.1272
H 3.5073 1.7141 0.6359
H 2.0067 0.8136 1.0078